Distorted molecules, calculated positions (Å), displacements from the relaxed shape (Å), forces (eV/Å, ±0.009) and work on the way back, half of force times distance (eV). Atoms in the order of the SMILES, hydrogens last

## C=C(/C=C\c1ccc(C)cc1)CN

atom x y z dx dy dz Fx Fy Fz work
C1 2.666 -1.499 -2.718 0.059 0.037 -0.044 -3.099 -2.196 4.258 0.226
C2 1.893 -1.112 -1.652 -0.024 -0.001 -0.049 -0.026 -0.019 0.457 0.011
C3 1.329 -2.176 -0.739 -0.016 -0.054 -0.037 -0.588 -0.317 0.886 0.003
C4 0.333 -2.109 0.274 -0.050 -0.088 0.041 3.035 4.319 -4.484 0.358
C5 -0.478 -0.848 0.552 0.008 0.023 0.016 1.737 -4.506 0.927 0.037
C6 -0.726 -0.462 1.908 -0.073 -0.018 0.051 5.045 -4.789 -0.195 0.146
C7 -1.420 0.592 2.055 0.057 -0.038 -0.105 -3.475 8.116 6.371 0.588
C8 -1.947 1.549 1.102 0.238 0.251 -0.057 -2.299 -5.898 -0.061 1.012
C9 -3.184 2.345 1.505 -0.083 -0.094 0.009 8.948 6.732 -0.987 0.692
C10 -1.974 0.822 -0.102 0.067 -0.031 0.052 1.175 0.992 -0.916 0.000
C11 -1.182 -0.337 -0.459 0.026 -0.121 0.003 -2.022 3.614 -1.136 0.247
C12 1.810 0.383 -1.314 -0.049 0.012 -0.017 -3.900 -0.104 4.296 -0.058
N13 2.325 0.835 0.057 -0.045 0.071 0.045 2.618 -1.128 -1.745 0.138
H14 3.066 -0.864 -3.352 -0.011 -0.029 -0.002 1.904 3.047 -2.827 0.052
H15 2.769 -2.543 -2.889 0.064 0.047 0.009 0.206 -0.680 -0.264 0.011
H16 1.895 -3.149 -0.925 0.089 -0.050 -0.127 -1.170 1.115 0.564 0.116
H17 0.195 -2.940 0.806 -0.009 -0.037 -0.033 -0.714 -3.065 2.233 -0.023
H18 -0.094 -0.931 2.806 0.025 0.021 0.156 -1.826 0.747 -2.208 0.187
H19 -1.612 0.988 3.248 -0.036 0.032 0.060 0.589 -1.174 -3.149 0.124
H20 -4.054 2.026 1.752 0.015 -0.044 -0.084 -5.114 -3.025 1.578 0.038
H21 -2.702 3.043 2.349 -0.017 -0.010 0.056 -1.631 -1.403 -1.148 0.011
H22 -3.265 3.125 0.708 0.007 0.051 0.079 -0.508 -0.595 0.368 0.002
H23 -2.488 1.282 -0.897 0.100 -0.066 0.048 -0.864 0.363 -1.055 0.080
H24 -1.166 -0.519 -1.561 -0.045 0.039 -0.076 0.278 -0.637 1.404 0.072
H25 2.428 0.871 -1.928 -0.015 -0.015 0.132 1.784 1.970 -2.850 0.216
H26 0.695 0.906 -1.225 -0.147 0.157 0.149 2.833 -1.660 -1.072 0.418
H27 3.354 0.457 0.195 0.080 0.121 0.022 -3.106 0.708 0.094 0.080
H28 1.669 0.564 0.760 -0.084 0.134 0.019 0.192 -0.529 0.662 0.037

Sum of the work: 4.822 eV. Energy above the relaxed shape: 4.911 eV

## ClC=C=CCC1CC1

atom x y z dx dy dz Fx Fy Fz work
Cl1 -2.387 -4.291 0.064 0.000 0.000 0.000 0.183 0.655 -0.077 0.000
C2 -2.546 -2.561 0.135 0.000 0.000 0.000 5.289 3.869 -2.118 0.000
C3 -1.403 -1.598 -0.328 0.190 0.160 -0.076 -31.349 -26.765 12.202 5.583
C4 -0.641 -0.945 -0.625 0.000 0.000 0.000 24.385 20.949 -9.683 0.000
C5 0.430 -0.413 0.287 0.000 0.000 0.000 0.881 0.629 0.130 0.000
C6 0.415 1.093 0.343 0.000 0.000 0.000 -0.013 -0.042 0.012 0.000
C7 1.691 1.830 0.625 0.000 0.000 0.000 -0.010 0.007 -0.011 0.000
C8 1.086 1.869 -0.754 0.000 0.000 0.000 -0.005 -0.009 0.009 0.000
H9 -3.495 -2.226 0.519 0.000 0.000 0.000 0.241 0.310 -0.097 0.000
H10 -0.621 -0.605 -1.657 0.000 0.000 0.000 0.475 0.425 -0.316 0.000
H11 0.306 -0.838 1.284 0.000 0.000 0.000 -0.076 -0.029 -0.070 0.000
H12 1.405 -0.739 -0.087 0.000 0.000 0.000 -0.019 -0.006 0.003 0.000
H13 -0.490 1.525 0.748 0.000 0.000 0.000 0.012 0.006 -0.003 0.000
H14 2.584 1.240 0.762 0.000 0.000 0.000 0.007 -0.010 0.004 0.000
H15 1.641 2.726 1.223 0.000 0.000 0.000 0.000 0.014 0.014 0.000
H16 0.633 2.791 -1.083 0.000 0.000 0.000 -0.001 0.002 -0.001 0.000
H17 1.581 1.303 -1.531 0.000 0.000 0.000 0.001 -0.004 0.001 0.000

Sum of the work: 5.583 eV. Energy above the relaxed shape: 4.870 eV

## C=C[C@H](S/C=C/C(C)(C)C)C1CC1

atom x y z dx dy dz Fx Fy Fz work
C1 2.608 -1.263 0.884 -0.052 0.027 0.058 6.015 -2.296 -4.373 0.314
C2 1.875 -0.692 1.703 -0.082 -0.052 -0.051 -0.645 5.786 5.463 0.263
C3 0.458 -0.843 2.001 -0.047 0.025 -0.008 0.642 0.165 0.778 0.016
S4 -0.476 0.607 1.481 0.005 -0.005 -0.089 -1.170 -0.328 4.928 0.221
C5 -0.117 0.788 -0.086 -0.028 0.013 0.046 9.906 -2.290 1.648 0.116
C6 -0.961 1.168 -0.869 0.054 0.085 0.175 -7.960 1.539 -9.894 1.015
C7 -0.819 1.355 -2.471 -0.052 -0.013 0.032 1.904 -0.673 2.286 0.009
C8 -1.180 2.824 -2.723 0.041 0.023 0.076 -3.841 -4.572 -4.752 0.312
C9 0.673 1.117 -2.780 -0.025 -0.094 0.108 -1.381 2.652 -4.033 0.325
C10 -1.672 0.329 -3.284 -0.057 -0.069 0.046 -0.060 7.255 -2.654 0.310
C11 0.264 -1.197 3.448 0.038 -0.036 -0.012 0.379 1.308 0.119 0.017
C12 0.401 -2.599 3.956 0.061 -0.019 0.019 -1.673 -0.427 -4.302 0.088
C13 -0.925 -1.909 3.866 0.086 0.017 0.041 -3.510 -1.564 -2.569 0.217
H14 2.263 -1.902 0.163 0.069 0.133 -0.030 -1.234 -1.980 -1.459 0.152
H15 3.728 -1.136 0.705 0.015 -0.037 0.025 -1.640 0.407 0.799 0.010
H16 2.424 0.160 2.271 -0.010 0.049 -0.103 -1.222 -1.428 -0.358 0.010
H17 0.137 -1.704 1.526 -0.007 -0.006 0.129 -1.044 -1.607 -1.583 0.094
H18 1.053 0.710 -0.428 0.094 0.030 -0.040 -2.870 0.143 0.902 0.151
H19 -2.056 1.086 -0.792 -0.003 -0.068 -0.065 0.434 0.383 1.276 0.055
H20 -2.262 2.930 -2.532 0.005 -0.012 -0.005 0.548 0.410 0.284 0.002
H21 -0.594 3.466 -2.295 0.029 -0.054 -0.057 3.090 3.575 2.922 0.135
H22 -1.073 2.977 -3.834 0.042 -0.042 0.029 -0.129 0.057 0.809 -0.008
H23 1.163 0.217 -2.756 0.110 0.019 -0.061 0.522 -2.562 1.059 0.028
H24 1.266 1.887 -2.409 -0.065 -0.019 -0.073 1.095 1.091 1.571 0.103
H25 0.888 1.368 -3.881 0.065 -0.046 0.071 -0.876 -0.303 0.832 -0.008
H26 -1.413 -0.592 -3.094 -0.106 0.041 0.060 1.426 -4.819 0.663 0.154
H27 -1.480 0.703 -4.408 0.030 0.091 -0.014 -0.325 -1.405 2.211 0.084
H28 -2.719 0.494 -3.146 -0.048 0.010 -0.076 -0.746 -0.038 0.343 -0.005
H29 0.564 -0.462 4.158 0.019 -0.074 0.012 0.470 0.605 0.270 0.016
H30 0.558 -3.400 3.197 -0.043 -0.073 -0.005 0.025 0.737 0.813 0.029
H31 0.791 -2.739 4.860 0.048 0.013 -0.063 1.644 -0.557 3.331 0.069
H32 -1.543 -1.615 4.683 -0.018 0.044 -0.051 0.242 0.163 0.748 0.018
H33 -1.673 -2.239 2.985 -0.021 -0.006 -0.026 1.981 0.570 1.920 0.047

Sum of the work: 4.361 eV. Energy above the relaxed shape: 4.325 eV

## CC(=O)/N=C\C(=O)O

atom x y z dx dy dz Fx Fy Fz work
C1 -1.685 -1.311 0.124 -0.061 -0.024 -0.073 4.252 -2.015 7.056 0.363
C2 -1.186 -0.060 0.859 -0.100 -0.037 0.062 1.152 0.030 -1.281 0.098
O3 -1.059 0.140 2.055 -0.074 -0.063 0.080 -0.361 0.062 -2.265 0.079
N4 -0.892 0.905 -0.233 -0.046 -0.104 -0.084 2.976 0.957 0.427 0.136
C5 0.357 1.162 -0.674 0.052 -0.108 -0.072 -5.676 -2.806 4.960 0.175
C6 1.505 0.475 -0.115 -0.023 0.013 0.155 2.620 3.516 -4.942 0.390
O7 1.628 -0.576 0.308 0.121 0.048 0.067 -0.516 -5.114 3.579 0.034
O8 2.606 1.078 -0.728 -0.036 -0.028 -0.081 -6.400 3.936 -1.632 -0.126
H9 -1.887 -1.988 1.100 -0.101 0.023 0.111 0.101 0.885 -2.719 0.146
H10 -2.481 -1.070 -0.377 0.083 0.005 -0.065 -4.470 0.910 -2.943 0.088
H11 -0.853 -1.703 -0.459 0.067 -0.022 0.074 -0.258 -0.043 -0.020 0.009
H12 0.490 2.032 -1.142 0.049 -0.077 0.133 0.533 2.837 -2.602 0.269
H13 3.348 0.736 -0.448 -0.041 0.194 -0.038 6.046 -3.156 2.384 0.475

Sum of the work: 2.136 eV. Energy above the relaxed shape: 2.237 eV

## C=C(CO/C=C/B(O)O)OC(F)(F)F

atom x y z dx dy dz Fx Fy Fz work
C1 1.445 -0.327 -1.349 0.006 -0.037 0.012 -0.217 1.408 0.284 0.025
C2 1.233 0.793 -0.652 0.006 -0.007 -0.011 0.155 -0.293 0.699 0.002
C3 1.244 0.897 0.854 0.011 0.008 -0.004 -0.436 0.104 -0.319 0.001
O4 1.300 -0.328 1.487 -0.027 0.041 0.003 0.692 -1.495 0.571 0.039
C5 0.180 -1.084 1.608 -0.002 -0.003 -0.010 0.341 0.887 0.037 0.002
C6 -1.023 -0.769 1.149 0.016 0.027 0.004 -1.004 -0.868 -0.172 0.020
B7 -2.209 -1.736 1.391 0.001 0.027 -0.045 0.747 -1.546 1.567 0.056
O8 -2.008 -2.894 2.176 -0.019 -0.013 -0.011 1.976 2.321 -1.097 0.028
O9 -3.475 -1.552 0.971 0.008 0.006 -0.002 -0.610 0.566 -0.613 0.000
O10 0.986 2.087 -1.122 0.010 0.004 -0.005 0.531 -1.189 0.262 0.000
C11 1.036 2.262 -2.445 0.034 -0.070 -0.002 -1.789 4.474 0.453 0.187
F12 0.764 3.618 -2.618 0.002 -0.003 -0.014 0.387 -0.975 0.339 0.001
F13 2.160 2.069 -3.015 -0.018 0.018 -0.020 1.850 -1.071 -0.620 0.020
F14 0.075 1.675 -3.072 0.003 0.027 0.035 -0.930 -1.593 -0.893 0.039
H15 1.641 -1.239 -0.842 0.021 -0.028 -0.011 0.046 -0.399 0.393 -0.004
H16 1.438 -0.317 -2.408 0.002 -0.016 0.030 0.007 -0.141 -0.714 0.010
H17 2.099 1.458 1.198 -0.010 0.006 0.022 0.378 0.140 -0.091 0.002
H18 0.370 1.419 1.211 0.027 -0.008 0.018 -0.470 0.465 -0.166 0.010
H19 0.340 -1.964 2.197 -0.030 0.014 0.005 0.282 -0.252 0.129 0.006
H20 -1.176 0.084 0.533 0.014 -0.008 -0.010 0.024 0.684 -0.347 0.001
H21 -2.788 -3.368 2.302 0.002 0.030 0.013 -1.860 -1.059 0.215 0.016
H22 -3.577 -0.750 0.451 -0.003 0.016 0.005 -0.098 -0.167 0.083 0.001

Sum of the work: 0.462 eV. Energy above the relaxed shape: 0.468 eV